Calculated forces (kcal/mol/Å, ±0.2) and positions (Å), a distorted molecule. Atoms in the order of the SMILES, hydrogens last

## FC(F)(F)C[C@@H](Br)CCl

Energy above the relaxed shape: 12.5 kcal/mol

14
forces, positions
F -14.1 24.1 -32.4 -0.242 2.523 0.407
C -6.8 -14.2 -26.4 -0.113 1.476 1.183
F 33.2 1.7 52.1 0.600 1.902 2.167
F -4.5 -6.8 0.8 -1.328 1.168 1.652
C -17.5 48.6 4.9 0.549 0.306 0.461
C -8.1 -36.4 -24.5 -0.349 -0.250 -0.576
Br -0.2 30.0 -26.9 -0.415 0.724 -2.190
C -18.3 -64.2 3.1 0.131 -1.579 -1.095
Cl 0.4 12.7 -16.9 0.041 -2.810 0.331
H -1.0 -9.1 2.7 1.487 0.692 0.055
H 15.0 -27.7 20.0 0.657 -0.406 1.224
H -1.7 2.3 11.9 -1.386 -0.358 -0.295
H 0.8 6.2 -3.8 1.181 -1.607 -1.356
H 22.7 32.8 35.4 -0.493 -2.107 -1.921